# Computed conformers (isolated molecules, atoms numbered as in the SMILES, hydrogens last, from a machine-learned potential, ±0.1 kcal/mol)

## CN[C@H]1[C@H](Cc2sncc2P(C)C)[C@@H](OC(F)(F)F)CC[C@H]1NO

conformer: shape | energy above the lowest (kcal/mol)
1: C1-N2-C3-C4 148°; C3-C4-C5-C6 143°; C4-C5-C6-S7 120°; C9-C10-P11-C12 103°; C4-C14-O15-C16 -136°; N2 on C3 equatorial; C5 on C4 equatorial; O15 on C14 equatorial; N23 on C22 axial; hydrogen bond N2-H···O24 2.06 Å | 0.00
2: C1-N2-C3-C4 172°; C3-C4-C5-C6 86°; C4-C5-C6-S7 -127°; C9-C10-P11-C12 -107°; C4-C14-O15-C16 -137°; N2 on C3 equatorial; C5 on C4 equatorial; O15 on C14 equatorial; N23 on C22 axial | 2.19
3: C1-N2-C3-C4 170°; C3-C4-C5-C6 89°; C4-C5-C6-S7 -122°; C9-C10-P11-C12 -104°; C4-C14-O15-C16 -138°; N2 on C3 equatorial; C5 on C4 equatorial; O15 on C14 equatorial; N23 on C22 axial | 4.30
4: C1-N2-C3-C4 163°; C3-C4-C5-C6 62°; C4-C5-C6-S7 -110°; C9-C10-P11-C12 101°; C4-C14-O15-C16 -136°; N2 on C3 equatorial; C5 on C4 equatorial; O15 on C14 equatorial; N23 on C22 axial | 6.29
5: C1-N2-C3-C4 170°; C3-C4-C5-C6 85°; C4-C5-C6-S7 39°; C9-C10-P11-C12 133°; C4-C14-O15-C16 85°; N2 on C3 equatorial; C5 on C4 equatorial; O15 on C14 equatorial; N23 on C22 axial | 6.66

## CN[C@H]1[C@@H](Cc2sncc2P(C)C)[C@H](OC(F)(F)F)CC[C@H]1NO

1: C1-N2-C3-C4 64°; C3-C4-C5-C6 -178°; C4-C5-C6-S7 -108°; C9-C10-P11-C12 -54°; C4-C14-O15-C16 109°; N2 on C3 equatorial; C5 on C4 axial; O15 on C14 axial; N23 on C22 axial | 0.00
2: C1-N2-C3-C4 130°; C3-C4-C5-C6 -66°; C4-C5-C6-S7 -41°; C9-C10-P11-C12 -106°; C4-C14-O15-C16 133°; N2 on C3 axial; C5 on C4 equatorial; O15 on C14 equatorial; N23 on C22 equatorial | 2.47
3: C1-N2-C3-C4 92°; C3-C4-C5-C6 -149°; C4-C5-C6-S7 -119°; C9-C10-P11-C12 -40°; C4-C14-O15-C16 137°; N2 on C3 axial; C5 on C4 equatorial; O15 on C14 equatorial; N23 on C22 equatorial | 3.56
4: C1-N2-C3-C4 136°; C3-C4-C5-C6 -142°; C4-C5-C6-S7 -114°; C9-C10-P11-C12 25°; C4-C14-O15-C16 137°; N2 on C3 axial; C5 on C4 equatorial; O15 on C14 equatorial; N23 on C22 equatorial | 4.75
5: C1-N2-C3-C4 59°; C3-C4-C5-C6 -144°; C4-C5-C6-S7 -31°; C9-C10-P11-C12 -136°; C4-C14-O15-C16 171°; N2 on C3 equatorial; C5 on C4 axial; O15 on C14 axial; N23 on C22 axial; hydrogen bond O24-H···N2 2.06 Å | 5.86